Computed heats of reaction (isolated molecules, 298.15 K, ±3 kJ/mol)

| reaction | type | heat of reaction (kJ/mol) | ΔG (kJ/mol) |
| --- | --- | --- | --- |
| c1ccc(OCSSCOc2ccccc2)cc1 + hydrogen, [H][H] → 2 SCOc1ccccc1 | cleavage of the disulfide with hydrogen | -16.8 | -39.7 |
| c1ccc(OCSSCOc2ccccc2)cc1 + nitric acid, O[N+](=O)[O-] → O=[N+]([O-])c1cccc(OCSSCOc2ccccc2)c1 + water, O | nitration of the aromatic ring with nitric acid | -138.9 | -129.0 |
| CC(=O)OCCCCCl + water, O → CC(=O)OCCCCO + hydrogen chloride, Cl | exchange of chlorine for hydroxyl | 26.8 | 24.2 |
| CC(=O)OCCCCCl → C=CCCOC(C)=O + hydrogen chloride, Cl | loss of hydrogen chloride | 63.4 | 15.9 |
| c1cc2c(o1)OCCC2 + nitric acid, O[N+](=O)[O-] → O=[N+]([O-])c1cc2c(o1)OCCC2 + water, O | nitration of the aromatic ring with nitric acid | -114.2 | -108.8 |
| c1cc2c(o1)OCCC2 + chlorine, ClCl → Clc1cc2c(o1)OCCC2 + hydrogen chloride, Cl | chlorination of the aromatic ring | -109.5 | -107.9 |
| CCC1CCC(C(C)(C)C)CC1OC + chlorine, ClCl → CCC1CCC(C(C)(C)C)CC1OCCl + hydrogen chloride, Cl | chlorination of a saturated carbon | -134.4 | -130.8 |
| CCC1CCC(C(C)(C)C)CC1OC + chlorine, ClCl → CCC1(Cl)CCC(C(C)(C)C)CC1OC + hydrogen chloride, Cl | chlorination of a saturated carbon | -134.3 | -130.8 |
| N#Cc1cncc(S)c1 + nitric acid, O[N+](=O)[O-] → N#Cc1cnc([N+](=O)[O-])c(S)c1 + water, O | nitration of the aromatic ring with nitric acid | -101.9 | -93.3 |
| N#Cc1cncc(S)c1 + water, O → NC(=O)c1cncc(S)c1 | addition of water to the C≡N bond | -79.1 | -31.5 |
| C=CC1CCC(SC)CC1 + hydrogen chloride, Cl → CSC1CCC(CCCl)CC1 | addition of hydrogen chloride to the C=C bond | -61.9 | -15.5 |
| C=CC1CCC(SC)CC1 + chlorine, ClCl → C=CC1CCC(SC)CC1Cl + hydrogen chloride, Cl | chlorination of a saturated carbon | -131.1 | -127.6 |